# Computed isomers (isolated molecules, 298.15 K)

## C7H13BrN2O2S (±0.01 eV)

isomer: relative enthalpy (eV)
COC(=O)[C@H]1C[C@@H](Br)CS[C@H]1NN: 0.008
COC(=O)[C@H]1C[C@H](Br)CS[C@H]1NN: 0.058
COC(=O)[C@H]1C[C@@H](Br)CS[C@@H]1NN: 0.070
COC(=O)[C@H]1C[C@H](Br)CS[C@@H]1NN: 0.000

## C11H11NO (±0.01 eV)

C=C/C=C(\C)C(=O)c1ccncc1: 0.000
C=C/C=C(/C)C(=O)c1ccncc1: 0.080

## C6H10N2O (±0.008 eV)

N#CC/C=C/OCCN: 0.015
N#CC/C=C\OCCN: 0.000

## C14H16Si (±0.03 eV)

Cc1ccc(-c2cccc(C[SiH3])c2)cc1: 0.146
c1ccc(C[SiH2]Cc2ccccc2)cc1: 0.000
Cc1ccc([C@H]([SiH3])c2ccccc2)cc1: 0.393

## C12H15NO (±0.03 eV)

CC(=O)C/C=N/CCc1ccccc1: 0.714
C=CCCNC(=O)Cc1ccccc1: 0.307
NC(=O)C/C=C/CCc1ccccc1: 0.000
C=CCNC(=O)CCc1ccccc1: 0.311
COCCCCc1ccc(C#N)cc1: 0.896
CC(=O)C/N=C/CCc1ccccc1: 0.742
C=CCC(=O)NCCc1ccccc1: 0.323
C=CC/C(=N\C)c1ccc(OC)cc1: 1.784
CC(C)CC(=O)/N=C/c1ccccc1: 0.283
O=C(Cc1ccccc1)NCC1CC1: 0.605
O=C(CC1CC1)NCc1ccccc1: 0.669
C=CCC/C(=N\C)Oc1ccccc1: 1.506

## C9H19NS (±0.009 eV)

C[C@H]1CCC[C@@H](N)CC[C@@H]1S: 0.077
C[C@H]1CCC[C@H](N)CC[C@H]1S: 0.040
C[C@H]1CCC[C@@H](N)CC[C@H]1S: 0.000
C[C@H]1CCC[C@H](N)CC[C@@H]1S: 0.004